Calculated bond lengths and angles of C#C[C@](C)(N)O (gas phase, atoms numbered as in the SMILES, hydrogens last)

bond: length (Å)
C1#C2: 1.205
C2-C3: 1.475
C3-C4: 1.518
C3-N5: 1.445
C3-O6: 1.430

angle: value (degrees)
C1-C2-C3: 177.8
C2-C3-C4: 111.5
C2-C3-N5: 108.0
C2-C3-O6: 109.2
C4-C3-N5: 109.4
C4-C3-O6: 105.1
N5-C3-O6: 113.7